Bond strengths of C=CCC(=NO)c1ccc([N+](=O)[O-])cc1 (calculated, gas phase, 298.15 K, from a machine-learned potential, ±0.6 kcal/mol)

{"bond": "C-C", "radicals_formed": "vinyl radical ([CH]=C) + [CH2]C(=NO)c1ccc([N+](=O)[O-])cc1", "bond_dissociation_enthalpy_kcal_per_mol": 88.0}
{"bond": "C-C", "radicals_formed": "allyl radical ([CH2]C=C) + O=[N+]([O-])c1ccc([C]=NO)cc1", "bond_dissociation_enthalpy_kcal_per_mol": 80.4}
{"bond": "N-O", "radicals_formed": "C=CCC(=[N])c1ccc([N+](=O)[O-])cc1 + hydroxyl radical ([OH])", "bond_dissociation_enthalpy_kcal_per_mol": 63.8}
{"bond": "C-C", "radicals_formed": "C=CC[C]=NO + O=[N+]([O-])c1cc[c]cc1", "bond_dissociation_enthalpy_kcal_per_mol": 111.3}
{"bond": "C-H", "radicals_formed": "[CH]=CCC(=NO)c1ccc([N+](=O)[O-])cc1 + hydrogen atom ([H])", "bond_dissociation_enthalpy_kcal_per_mol": 111.1}
{"bond": "C-H", "radicals_formed": "C=[C]CC(=NO)c1ccc([N+](=O)[O-])cc1 + hydrogen atom ([H])", "bond_dissociation_enthalpy_kcal_per_mol": 108.2}
{"bond": "C-H", "radicals_formed": "C=C[CH]C(=NO)c1ccc([N+](=O)[O-])cc1 + hydrogen atom ([H])", "bond_dissociation_enthalpy_kcal_per_mol": 80.8}
{"bond": "O-H", "radicals_formed": "C=CCC(=N[O])c1ccc([N+](=O)[O-])cc1 + hydrogen atom ([H])", "bond_dissociation_enthalpy_kcal_per_mol": 84.0}
{"bond": "C-H", "radicals_formed": "C=CCC(=NO)c1[c]cc([N+](=O)[O-])cc1 + hydrogen atom ([H])", "bond_dissociation_enthalpy_kcal_per_mol": 112.7}
{"bond": "C-H", "radicals_formed": "C=CCC(=NO)c1c[c]c([N+](=O)[O-])cc1 + hydrogen atom ([H])", "bond_dissociation_enthalpy_kcal_per_mol": 115.5}
{"bond": "C-N", "radicals_formed": "C=CCC(=NO)c1cc[c]cc1 + O=[N+][O-]", "bond_dissociation_enthalpy_kcal_per_mol": 73.8}